Calculated enthalpies of homolysis (isolated molecules, 298.15 K, from a machine-learned potential, ±0.5 kcal/mol)

O=C1CCC1c1ccc(C(F)(F)F)cc1

bond: radicals formed; enthalpy of homolysis (kcal/mol)
C-H: O=C1CC[C]1c1ccc(C(F)(F)F)cc1 + [H] (hydrogen atom); 80.9
C-H: O=C1[CH]CC1c1ccc(C(F)(F)F)cc1 + [H] (hydrogen atom); 93.8
C-C: O=C1[CH]CC1 + FC(F)(F)c1cc[c]cc1; 96.9
C-H: O=C1C[CH]C1c1ccc(C(F)(F)F)cc1 + [H] (hydrogen atom); 101.3
C-C: O=C1CCC1c1cc[c]cc1 + F[C](F)F; 110.9
C-H: O=C1CCC1c1[c]cc(C(F)(F)F)cc1 + [H] (hydrogen atom); 113.0
C-H: O=C1CCC1c1c[c]c(C(F)(F)F)cc1 + [H] (hydrogen atom); 114.0
C-F: O=C1CCC1c1ccc([C](F)F)cc1 + [F] (fluorine atom); 119.4

O=C1CCC1c1ccc(Cl)cc1

C-H: O=C1CC[C]1c1ccc(Cl)cc1 + [H] (hydrogen atom); 80.0
C-H: O=C1[CH]CC1c1ccc(Cl)cc1 + [H] (hydrogen atom); 93.8
C-C: O=C1[CH]CC1 + Clc1cc[c]cc1; 97.1
C-Cl: O=C1CCC1c1cc[c]cc1 + [Cl] (chlorine atom); 97.2
C-H: O=C1C[CH]C1c1ccc(Cl)cc1 + [H] (hydrogen atom); 101.3
C-H: O=C1CCC1c1[c]cc(Cl)cc1 + [H] (hydrogen atom); 112.6
C-H: O=C1CCC1c1c[c]c(Cl)cc1 + [H] (hydrogen atom); 114.4

O=C1CCC1c1ccc(F)cc1

C-H: O=C1CC[C]1c1ccc(F)cc1 + [H] (hydrogen atom); 79.9
C-H: O=C1[CH]CC1c1ccc(F)cc1 + [H] (hydrogen atom); 93.8
C-C: O=C1[CH]CC1 + Fc1cc[c]cc1; 97.1
C-H: O=C1C[CH]C1c1ccc(F)cc1 + [H] (hydrogen atom); 101.3
C-H: O=C1CCC1c1[c]cc(F)cc1 + [H] (hydrogen atom); 112.7
C-H: O=C1CCC1c1c[c]c(F)cc1 + [H] (hydrogen atom); 115.0
C-F: O=C1CCC1c1cc[c]cc1 + [F] (fluorine atom); 126.6

O=C1CCC1c1ccco1

C-H: O=C1CC[C]1c1ccco1 + [H] (hydrogen atom); 77.8
C-H: O=C1[CH]CC1c1ccco1 + [H] (hydrogen atom); 93.5
C-H: O=C1C[CH]C1c1ccco1 + [H] (hydrogen atom); 101.6
C-C: O=C1[CH]CC1 + [c]1ccco1; 105.1
C-H: O=C1CCC1c1cc[c]o1 + [H] (hydrogen atom); 119.7
C-H: O=C1CCC1c1c[c]co1 + [H] (hydrogen atom); 119.8
C-H: O=C1CCC1c1[c]cco1 + [H] (hydrogen atom); 119.9

O=C1CCC1c1cccs1

C-H: O=C1CC[C]1c1cccs1 + [H] (hydrogen atom); 77.4
C-H: O=C1[CH]CC1c1cccs1 + [H] (hydrogen atom); 93.5
C-H: O=C1C[CH]C1c1cccs1 + [H] (hydrogen atom); 101.3
C-C: O=C1[CH]CC1 + [c]1cccs1; 101.3
C-H: O=C1CCC1c1c[c]cs1 + [H] (hydrogen atom); 115.3
C-H: O=C1CCC1c1[c]ccs1 + [H] (hydrogen atom); 115.5
C-H: O=C1CCC1c1cc[c]s1 + [H] (hydrogen atom); 117.5

O=C1CCC1c1ccncc1

C-H: O=C1CC[C]1c1ccncc1 + [H] (hydrogen atom); 82.0
C-H: O=C1[CH]CC1c1ccncc1 + [H] (hydrogen atom); 93.8
C-C: O=C1[CH]CC1 + [c]1ccncc1; 96.1
C-H: O=C1C[CH]C1c1ccncc1 + [H] (hydrogen atom); 101.3
C-H: O=C1CCC1c1c[c]ncc1 + [H] (hydrogen atom); 107.5
C-H: O=C1CCC1c1[c]cncc1 + [H] (hydrogen atom); 114.1

O=CC1CCC1=O

C-C: [CH]=O (formyl radical) + O=C1[CH]CC1; 76.7
C-H: O=C[C]1CCC1=O + [H] (hydrogen atom); 89.2
C-H: O=[C]C1CCC1=O + [H] (hydrogen atom); 90.3
C-H: O=CC1C[CH]C1=O + [H] (hydrogen atom); 93.3
C-H: O=CC1[CH]CC1=O + [H] (hydrogen atom); 102.3

C#CC1CCC(SC)C1=O

C-S: C#CC1CC[CH]C1=O + C[S]; 65.2
C-S: C#CC1CCC([S])C1=O + [CH3] (methyl radical); 76.0
C-H: C#C[C]1CCC(SC)C1=O + [H] (hydrogen atom); 80.7
C-H: C#CC1CC[C](SC)C1=O + [H] (hydrogen atom); 80.9
C-H: C#CC1CCC(S[CH2])C1=O + [H] (hydrogen atom); 95.1
C-H: C#CC1C[CH]C(SC)C1=O + [H] (hydrogen atom); 97.9
C-H: C#CC1[CH]CC(SC)C1=O + [H] (hydrogen atom); 99.7
C-C: [C]#C + CSC1CC[CH]C1=O; 114.1
C-H: [C]#CC1CCC(SC)C1=O + [H] (hydrogen atom); 133.4